Computed isomers (isolated molecules, 298.15 K)

C8H10OS (±0.8 kJ/mol):

isomer: enthalpy above the lowest of these (kJ/mol)
C#C/C=C/[C@@H]1C[C@H]1[S@](C)=O: 0.0
C#C/C=C/[C@@H]1C[C@H]1[S@@](C)=O: 1.2
C#C/C=C/[C@@H]1C[C@@H]1[S@@](C)=O: 6.4
C#C/C=C/[C@@H]1C[C@@H]1[S@](C)=O: 8.7

C12H19BN4O5S (±4 kJ/mol):

C=C[C@@H](Oc1nc(CB(O)O)nn1C(=O)OC)[C@@H]1NCCCS1: 0.0
CNC(=O)Oc1cncnc1B(O)OCS[C@@H]1CCCNCO1: 3.2
O=C([C@@]1(B(O)O)NCC[C@@H]2CCCC[C@@H]21)S(=O)(=O)c1nnc[nH]1: 43.2

C11H14O (±0.9 kJ/mol):

CC/C=C(\O)Cc1ccccc1: 0.0
CC/C=C(/O)Cc1ccccc1: 5.4

C14H16FNS (±1.1 kJ/mol):

F[C@@H]1CC[C@H](CCc2cccc3ncsc23)C1: 0.0
F[C@@H]1CC[C@@H](CCc2cccc3ncsc23)C1: 0.8

C7H10F3O3P (±1 kJ/mol):

CP(C)[C@@H](O)/C=C/C(=O)OC(F)(F)F: 0.0
CP(C)[C@@H](O)/C=C\C(=O)OC(F)(F)F: 5.1

C10H8ClNO4 (±1.1 kJ/mol):

O=C(/C=C/c1ccc(Cl)cc1)OC[N+](=O)[O-]: 0.0
O=C(/C=C\c1ccc(Cl)cc1)OC[N+](=O)[O-]: 19.1